Reaction enthalpies from bond strengths, computed (gas phase, 298.15 K, bond dissociation enthalpies in kcal/mol, from a machine-learned potential, ±0.6 kcal/mol):

CC(=O)NCBr + ClCl → O=C(CCl)NCBr + Cl
Broken: C-H in CC(=O)NCBr 98.2, Cl-Cl in ClCl 57.8
Formed: C-Cl in O=C(CCl)NCBr 79.3, H-Cl in Cl 103.0
ΔH = 156.0 - 182.3 = -26.3 kcal/mol

CC(=O)NCC(=O)NCC#N + C → CCC#N + CC(=O)NCC(N)=O
Broken: C-N in CC(=O)NCC(=O)NCC#N 88.1, C-H in C 104.7
Formed: C-C in CCC#N 83.7, N-H in CC(=O)NCC(N)=O 113.8
ΔH = 192.8 - 197.5 = -4.7 kcal/mol

CC(=O)NCC(=O)NCC1CC1 + N → CC(N)=O + NCC(=O)NCC1CC1
Broken: C-N in CC(=O)NCC(=O)NCC1CC1 96.2, N-H in N 107.2
Formed: C-N in CC(N)=O 98.0, N-H in NCC(=O)NCC1CC1 99.6
ΔH = 203.4 - 197.6 = 5.8 kcal/mol

CC(=O)NCC(=O)NCCc1ccccc1 + Cl → CC(=O)NCCl + O=CNCCc1ccccc1
Broken: C-C in CC(=O)NCC(=O)NCCc1ccccc1 84.8, Cl-H in Cl 103.0
Formed: C-Cl in CC(=O)NCCl 77.1, C-H in O=CNCCc1ccccc1 94.3
ΔH = 187.8 - 171.4 = 16.4 kcal/mol

CC(=O)NCC(=O)NCS(C)(=O)=O + [H][H] → CC(=O)NCS(C)(=O)=O + CC(N)=O
Broken: C-N in CC(=O)NCC(=O)NCS(C)(=O)=O 94.9, H-H in [H][H] 104.1
Formed: C-H in CC(=O)NCS(C)(=O)=O 98.5, N-H in CC(N)=O 111.6
ΔH = 199.0 - 210.1 = -11.1 kcal/mol